**Electron affinities of radicals, computed (isolated molecules, 298.15 K, from a machine-learned potential, ±0.5 kcal/mol)**

radical                            anion                             electron affinity (kcal/mol)
N[CH]C(=O)c1ccccc1                 N[CH-]C(=O)c1ccccc1               31.6
C#CC1CCN(C[NH])C(=O)C1             C#CC1CCN(C[NH-])C(=O)C1           33.5
[NH]CC(=O)c1ccccc1                 [NH-]CC(=O)c1ccccc1               34.7
C#CC1[CH]C(=O)N(CN)CC1             C#CC1[CH-]C(=O)N(CN)CC1           41.6
[CH2]C(=O)CC=NCC=O                 [CH2-]C(=O)CC=NCC=O               52.8
CC(=O)CC=N[CH]C=O                  CC(=O)CC=N[CH-]C=O                53.6
[S]C1CN(Br)CCO1                    [S-]C1CN(Br)CCO1                  59.3
CC(=O)[CH]C=NCC=O                  CC(=O)[CH-]C=NCC=O                61.7
[CH2]C(=O)C=[O+][O-]               [CH2-]C(=O)C=[O+][O-]             68.1
[C]#CC1CCN(CN)C(=O)C1              [C-]#CC1CCN(CN)C(=O)C1            77.9
COC([N]C(=O)c1ccccc1)C(F)(F)F      COC([N-]C(=O)c1ccccc1)C(F)(F)F    84.2
O=[N+]([O-])C1=CC(C(F)(F)F)=N[N]1  O=[N+]([O-])c1cc(C(F)(F)F)n[n-]1  110.0